Molecules relaxed and distorted: calculated positions (Å); atoms in the order of the SMILES, hydrogens last

# CP(C)C1COOC1

9.0 kcal/mol higher:
19
positions
C -1.588 -0.872 -1.360
P -0.974 -0.544 0.351
C -1.842 1.100 0.570
C 0.712 0.114 -0.043
C 1.668 -1.075 -0.324
O 2.569 -1.185 0.809
O 2.705 0.303 1.157
C 1.340 0.692 1.209
H -2.581 -1.138 -1.376
H -1.055 -1.729 -1.748
H -1.393 -0.039 -1.988
H -2.917 0.965 0.645
H -1.486 1.541 1.500
H -1.589 1.820 -0.277
H 0.702 0.804 -0.834
H 1.223 -2.086 -0.331
H 2.308 -0.861 -1.188
H 0.922 0.385 2.137
H 1.380 1.810 1.195

Relaxed:
19
positions
C -1.550 -0.881 -1.376
P -1.016 -0.521 0.344
C -1.834 1.111 0.564
C 0.694 0.074 -0.009
C 1.682 -1.065 -0.313
O 2.547 -1.131 0.814
O 2.712 0.271 1.163
C 1.360 0.702 1.220
H -2.613 -1.120 -1.380
H -1.014 -1.751 -1.755
H -1.374 -0.036 -2.043
H -2.912 0.968 0.629
H -1.504 1.567 1.497
H -1.615 1.788 -0.262
H 0.677 0.785 -0.839
H 1.217 -2.048 -0.381
H 2.256 -0.859 -1.217
H 0.901 0.353 2.150
H 1.386 1.789 1.195

# CC(=O)C[C@@H]1C[C@H]1OC(F)(F)F

Relaxed:
21
positions
C -0.205 0.887 -3.403
C 0.079 -0.061 -2.267
O 0.450 -1.198 -2.454
C -0.111 0.495 -0.868
C 0.137 -0.519 0.207
C -0.967 -1.446 0.648
C -0.514 -0.346 1.540
O 0.186 -0.767 2.698
C 1.024 0.146 3.209
F 0.401 1.286 3.532
F 1.564 -0.357 4.302
F 2.009 0.478 2.369
H -1.225 1.266 -3.333
H 0.462 1.747 -3.341
H -0.063 0.379 -4.352
H 0.558 1.355 -0.758
H -1.126 0.898 -0.798
H 1.125 -0.951 0.227
H -0.681 -2.445 0.933
H -1.940 -1.350 0.190
H -1.161 0.503 1.718

6.0 kcal/mol higher:
21
positions
C -0.202 0.893 -3.406
C 0.091 -0.062 -2.245
O 0.450 -1.188 -2.497
C -0.120 0.475 -0.854
C 0.119 -0.543 0.231
C -0.954 -1.432 0.622
C -0.502 -0.381 1.565
O 0.194 -0.789 2.667
C 0.999 0.157 3.200
F 0.417 1.297 3.563
F 1.570 -0.356 4.306
F 1.995 0.504 2.355
H -1.228 1.284 -3.313
H 0.461 1.765 -3.353
H -0.056 0.397 -4.383
H 0.520 1.350 -0.781
H -1.119 0.884 -0.822
H 1.133 -0.950 0.231
H -0.659 -2.463 0.942
H -1.946 -1.342 0.209
H -1.181 0.471 1.722

# COC(CO)(CC(F)(F)F)OC

Relaxed:
23
positions
C -1.971 -0.464 -1.312
O -1.150 0.399 -0.536
C 0.053 -0.145 -0.073
C 0.917 -0.721 -1.191
O 2.147 -1.198 -0.688
C 0.735 0.966 0.724
C 1.222 2.175 -0.036
F 2.204 1.889 -0.897
F 1.720 3.070 0.834
F 0.262 2.794 -0.724
O -0.171 -1.266 0.765
C -0.955 -1.033 1.925
H -2.039 -1.455 -0.861
H -2.954 -0.006 -1.332
H -1.603 -0.555 -2.334
H 0.357 -1.524 -1.673
H 1.140 0.047 -1.926
H 1.931 -1.879 -0.047
H 0.031 1.342 1.464
H 1.600 0.550 1.235
H -1.239 -2.012 2.300
H -0.386 -0.512 2.696
H -1.852 -0.462 1.685

78.3 kcal/mol higher:
23
positions
C -1.947 -0.514 -1.295
O -1.281 0.430 -0.570
C -0.023 -0.123 -0.075
C 0.796 -0.724 -1.155
O 2.104 -1.162 -0.782
C 0.710 0.984 0.741
C 1.154 2.090 -0.020
F 2.193 1.865 -1.021
F 1.827 3.158 1.005
F 0.316 2.861 -0.604
O -0.080 -1.253 0.836
C -0.858 -1.041 1.993
H -2.156 -1.465 -0.768
H -3.063 -0.079 -1.398
H -1.617 -0.580 -2.266
H 0.381 -1.616 -1.699
H 1.248 0.105 -1.871
H 2.055 -1.749 -0.097
H 0.044 1.390 1.555
H 1.621 0.585 1.174
H -1.295 -1.936 2.274
H -0.335 -0.596 2.658
H -1.826 -0.376 1.602

# CC(C)(C)CC(=O)O/N=C/[N+](=O)[O-]

Relaxed:
25
positions
C -0.664 1.256 2.165
C 0.153 1.401 0.885
C 0.650 2.840 0.760
C 1.348 0.451 0.920
C -0.726 1.112 -0.353
C -1.184 -0.314 -0.413
O -2.060 -0.829 0.201
O -0.375 -1.004 -1.325
N -0.658 -2.362 -1.343
C 0.072 -2.917 -2.214
N -0.070 -4.365 -2.382
O -0.829 -4.980 -1.664
O 0.631 -4.830 -3.276
H -0.037 1.477 3.030
H -1.059 0.248 2.278
H -1.505 1.949 2.171
H 1.256 3.105 1.626
H -0.186 3.538 0.706
H 1.261 2.969 -0.134
H 1.033 -0.582 1.066
H 1.923 0.506 -0.006
H 2.009 0.716 1.746
H -1.619 1.736 -0.314
H -0.168 1.348 -1.259
H 0.798 -2.463 -2.871

11.4 kcal/mol higher:
25
positions
C -0.664 1.256 2.165
C 0.153 1.401 0.885
C 0.650 2.840 0.760
C 1.348 0.451 0.920
C -0.726 1.112 -0.353
C -1.184 -0.314 -0.413
O -1.990 -0.788 0.152
O -0.375 -1.004 -1.325
N -0.658 -2.362 -1.343
C 0.072 -2.917 -2.214
N -0.070 -4.365 -2.382
O -0.829 -4.980 -1.664
O 0.631 -4.830 -3.276
H -0.037 1.477 3.030
H -1.059 0.248 2.278
H -1.505 1.949 2.171
H 1.256 3.105 1.626
H -0.186 3.538 0.706
H 1.261 2.969 -0.134
H 1.033 -0.582 1.066
H 1.923 0.506 -0.006
H 2.009 0.716 1.746
H -1.619 1.736 -0.314
H -0.168 1.348 -1.259
H 0.798 -2.463 -2.871